**Calculated reaction energies (isolated molecules, 298.15 K, ±0.4 to 0.9 kcal/mol)**

reaction,ΔH (kcal/mol)
CCCNS(=O)(=O)c1cccc(S)c1 + O[N+](=O)[O-] -> CCCNS(=O)(=O)c1cc(S)ccc1[N+](=O)[O-] + O,-24.8
CCCNS(=O)(=O)c1cccc(S)c1 + ClCl -> CC(Cl)CNS(=O)(=O)c1cccc(S)c1 + Cl,-31.6
CCCNS(=O)(=O)c1cccc(S)c1 + O[N+](=O)[O-] -> CCCNS(=O)(=O)c1cc(S)cc([N+](=O)[O-])c1 + O,-27.9
CCCNS(=O)(=O)c1cccc(S)c1 + ClCl -> CCC(Cl)NS(=O)(=O)c1cccc(S)c1 + Cl,-32.4
NCC1CCCC1C(F)(F)F + ClCl -> NC(Cl)C1CCCC1C(F)(F)F + Cl,-36.4
NCC1CCCC1C(F)(F)F + C -> CC1CCCC1C(F)(F)F + CN,5.4
NCC1CCCC1C(F)(F)F + C -> CC1CCCC1CN + FC(F)F,10.7
NCC1CCCC1C(F)(F)F + ClCl -> NCC1C(Cl)CCC1C(F)(F)F + Cl,-32.1
CP(C)(=O)CCCCC=O + CO -> COC(O)CCCCP(C)(C)=O,-12.4
CP(C)(=O)CCCCC=O + CN -> CN=CCCCCP(C)(C)=O + O,-4.9
CP(C)(=O)CCCCC=O + NO -> CP(C)(=O)CCCCC=NO + O,-12.7
CP(C)(=O)CCCCC=O + O -> CP(C)(=O)CCCCC(O)O,-9.2
N#Cc1nc([N+](=O)[O-])co1 + 3 [H][H] -> N#Cc1nc(N)co1 + 2 O,-118.8
N#Cc1nc([N+](=O)[O-])co1 + C -> C#N + Cc1nc([N+](=O)[O-])co1,-5.8
N#Cc1nc([N+](=O)[O-])co1 + ClCl -> N#Cc1nc([N+](=O)[O-])c(Cl)o1 + Cl,-22.3
N#Cc1nc([N+](=O)[O-])co1 + O -> NC(=O)c1nc([N+](=O)[O-])co1,-26.9
CSc1ccc(NC(C)=O)[nH]1 + ClCl -> CSc1cc(Cl)c(NC(C)=O)[nH]1 + Cl,-28.5
CSc1ccc(NC(C)=O)[nH]1 + ClCl -> CSc1[nH]c(NC(C)=O)cc1Cl + Cl,-27.6
CSc1ccc(NC(C)=O)[nH]1 + ClCl -> CSc1ccc(NC(=O)CCl)[nH]1 + Cl,-26.6
CSc1ccc(NC(C)=O)[nH]1 + O[N+](=O)[O-] -> CSc1cc([N+](=O)[O-])c(NC(C)=O)[nH]1 + O,-36.4
CC(O)CCBr -> CC(=O)CCBr + [H][H],14.6
CC(O)CCBr -> C=CC(C)O + Br,18.1
CC(O)CCBr + ClCl -> CC(O)C(Cl)CBr + Cl,-30.5
CC(O)CCBr + Cl -> CC(O)CCCl + Br,2.2